**Reaction enthalpies from bond strengths, calculated (gas phase, 298.15 K, bond dissociation enthalpies in kJ/mol, ±1.9 kJ/mol)**

CCC(Cl)C(F)(F)F + O (water) -> OC(F)(F)F + CCCCl; broken C-C in CCC(Cl)C(F)(F)F 396.6, O-H in O (water) 496.4; formed C-O in OC(F)(F)F 479.6, C-H in CCCCl 408.9; ΔH 893.0 - 888.5 = 4.5 kJ/mol

CCC(Cl)C(F)F + Br (hydrogen bromide) -> FC(F)C(Cl)Br + CC (ethane); broken C-C in CCC(Cl)C(F)F 375.1, Br-H in Br (hydrogen bromide) 364.7; formed C-Br in FC(F)C(Cl)Br 266.4, C-H in CC (ethane) 422.8; ΔH 739.8 - 689.2 = 50.6 kJ/mol

CCC(Cl)C(N)=O + S (hydrogen sulfide) -> NS + CCC(Cl)C=O; broken N-C in CCC(Cl)C(N)=O 421.5, S-H in S (hydrogen sulfide) 380.5; formed N-S in NS 278.6, C-H in CCC(Cl)C=O 376.0; ΔH 802.0 - 654.6 = 147.4 kJ/mol